## Proton affinities of N#Cc1nnc(F)s1 (calculated, gas phase, 298.15 K, ±1.9 kJ/mol)

ion formed	atom	proton affinity (kJ/mol)
N#Cc1[nH+]nc(F)s1	N	792
N#Cc1n[nH+]c(F)s1	N	788
[NH+]#Cc1nnc(F)s1	N	735